Conformers, computed (gas phase, atoms numbered as in the SMILES, hydrogens last, machine-learned potential, ±0.004 eV)

C(=C/[C@H]1C[C@H]2CCCC[C@@H]2CCS1)/[C@H]1CCCOC1:

| conformer | shape | ΔE (eV) |
| --- | --- | --- |
| 1 | C1-C2-C3-C4 143°; C2-C1-C14-C15 -124° | 0.000 |
| 2 | C1-C2-C3-C4 125°; C2-C1-C14-C15 -120°; C4 on C5 equatorial; C11 on C10 equatorial; C1 on C14 axial | 0.070 |
| 3 | C1-C2-C3-C4 -61°; C2-C1-C14-C15 113° | 0.097 |
| 4 | C1-C2-C3-C4 126°; C2-C1-C14-C15 83° | 0.150 |
| 5 | C1-C2-C3-C4 130°; C2-C1-C14-C15 138° | 0.153 |

C(=C/[C@H]1C[C@H]2CCCC[C@@H]2CCS1)/[C@@H]1CCCOC1:

| conformer | shape | ΔE (eV) |
| --- | --- | --- |
| 1 | C1-C2-C3-C4 130°; C2-C1-C14-C15 -157°; C4 on C5 equatorial; C11 on C10 equatorial; C1 on C14 equatorial | 0.000 |
| 2 | C1-C2-C3-C4 133°; C2-C1-C14-C15 -155°; C4 on C5 equatorial; C11 on C10 equatorial; C1 on C14 equatorial | 0.001 |
| 3 | C1-C2-C3-C4 124°; C2-C1-C14-C15 -154° | 0.114 |
| 4 | C1-C2-C3-C4 -30°; C2-C1-C14-C15 -79°; C4 on C5 equatorial; C11 on C10 equatorial; C1 on C14 equatorial | 0.126 |
| 5 | C1-C2-C3-C4 -66°; C2-C1-C14-C15 -122° | 0.156 |

C(=C/[C@H]1C[C@@H]2CCCC[C@@H]2CCS1)/[C@H]1CCCOC1:

| conformer | shape | ΔE (eV) |
| --- | --- | --- |
| 1 | C1-C2-C3-C4 -91°; C2-C1-C14-C15 130°; C4 on C5 axial; C11 on C10 equatorial; C1 on C14 equatorial | 0.000 |
| 2 | C1-C2-C3-C4 -38°; C2-C1-C14-C15 143°; C4 on C5 axial; C11 on C10 equatorial; C1 on C14 equatorial | 0.061 |
| 3 | C1-C2-C3-C4 127°; C2-C1-C14-C15 141° | 0.132 |
| 4 | C1-C2-C3-C4 124°; C2-C1-C14-C15 114° | 0.192 |

C(=C\[C@H]1C[C@H]2CCCC[C@H]2CCS1)/[C@H]1CCCOC1:

| conformer | shape | ΔE (eV) |
| --- | --- | --- |
| 1 | C1-C2-C3-C4 119°; C2-C1-C14-C15 0°; C4 on C5 axial; C11 on C10 equatorial; C1 on C14 equatorial | 0.000 |
| 2 | C1-C2-C3-C4 -1°; C2-C1-C14-C15 124°; C4 on C5 axial; C11 on C10 equatorial; C1 on C14 equatorial | 0.013 |
| 3 | C1-C2-C3-C4 120°; C2-C1-C14-C15 -119°; C4 on C5 axial; C11 on C10 equatorial; C1 on C14 equatorial | 0.019 |
| 4 | C1-C2-C3-C4 -3°; C2-C1-C14-C15 -3°; C4 on C5 axial; C11 on C10 equatorial; C1 on C14 equatorial | 0.028 |
| 5 | C1-C2-C3-C4 -119°; C2-C1-C14-C15 -3°; C4 on C5 axial; C11 on C10 equatorial; C1 on C14 equatorial | 0.037 |

C(=C/[C@H]1C[C@H]2CCCCC[C@H]21)/c1ccccc1:

| conformer | shape | ΔE (eV) |
| --- | --- | --- |
| 1 | C1-C2-C3-C4 149°; C2-C1-C12-C13 37° | 0.000 |
| 2 | C1-C2-C3-C4 -160°; C2-C1-C12-C13 -31° | 0.034 |
| 3 | C1-C2-C3-C4 27°; C2-C1-C12-C13 45° | 0.086 |
| 4 | C1-C2-C3-C4 175°; C2-C1-C12-C13 -56° | 0.097 |

C(=C/[C@H]1C[C@H]2CCCCC[C@@H]21)/c1ccccc1:

| conformer | shape | ΔE (eV) |
| --- | --- | --- |
| 1 | C1-C2-C3-C4 138°; C2-C1-C12-C13 41° | 0.000 |
| 2 | C1-C2-C3-C4 136°; C2-C1-C12-C13 -138° | 0.000 |
| 3 | C1-C2-C3-C4 113°; C2-C1-C12-C13 -40° | 0.001 |
| 4 | C1-C2-C3-C4 177°; C2-C1-C12-C13 -52° | 0.075 |
| 5 | C1-C2-C3-C4 -138°; C2-C1-C12-C13 89° | 0.111 |